Calculated proton affinities (isolated molecules, 298.15 K, ±0.6 kcal/mol)

**O=CC1CCN(Cc2ccccc2)C(=O)C1**

ion formed	atom	proton affinity (kcal/mol)
O=CC1CCN(Cc2ccccc2)C(=[OH+])C1	O	223.0

**N#Cc1ccc2cc(C3CC3)oc2c1**

ion formed	atom	proton affinity (kcal/mol)
[NH+]#Cc1ccc2cc(C3CC3)oc2c1	N	201.9